Bond lengths and angles, calculated (isolated molecules, atoms numbered as in the SMILES, hydrogens last)

**O=C(O)[C@H]1CC[C@H]1F**

bond: length (Å)
O1=C2: 1.203
C2-O3: 1.346
C2-C4: 1.502
C4-C5: 1.546
C5-C6: 1.548
C6-C7: 1.525
C7-F8: 1.375
C7-C4: 1.548

angle: value (degrees)
O1-C2-O3: 122.9
O1-C2-C4: 125.7
O3-C2-C4: 111.4
C2-C4-C5: 112.6
C2-C4-C7: 110.7
C5-C4-C7: 86.6
C4-C5-C6: 89.1
C5-C6-C7: 87.4
C6-C7-F8: 117.3
C6-C7-C4: 89.9
F8-C7-C4: 116.9

**O=C(O)[C@H]1CC[C@@H]1F**

bond: length (Å)
O1=C2: 1.204
C2-O3: 1.346
C2-C4: 1.496
C4-C5: 1.554
C5-C6: 1.546
C6-C7: 1.526
C7-F8: 1.375
C7-C4: 1.533

angle: value (degrees)
O1-C2-O3: 122.8
O1-C2-C4: 124.3
O3-C2-C4: 112.8
C2-C4-C5: 117.1
C2-C4-C7: 117.0
C5-C4-C7: 86.3
C4-C5-C6: 88.3
C5-C6-C7: 86.8
C6-C7-F8: 117.3
C6-C7-C4: 89.8
F8-C7-C4: 116.2